**Bond dissociation enthalpy by substituent (calculated, gas phase, 298.15 K, from a machine-learned potential, ±0.4 kcal/mol)**

substituent,molecule,product,bond dissociation enthalpy (kcal/mol)
H,C=C=CCCl,[CH]=C=CCCl + [H],90.1
aminomethyl,NCC=C=CCCl,NC[C]=C=CCCl + [H],88.9
trifluoromethyl,FC(F)(F)C=C=CCCl,FC(F)(F)[C]=C=CCCl + [H],95.1
oxiranyl,ClCC=C=CC1CO1,ClCC=C=[C]C1CO1 + [H],89.9
fluoro,FC=C=CCCl,F[C]=C=CCCl + [H],102.8